Computed positions (Å), relaxed molecules. Atoms in the order of the SMILES, hydrogens last

N#C[C@@](O)(Cc1ccncc1)C(F)(F)F

Bonds of each atom but hydrogen, with their lengths:
N1: C2 1.16
C2: N1 1.16, C3 1.48
C3: C2 1.48, O4 1.40, C5 1.54, C12 1.54
O4: C3 1.40, H16 0.96
C5: C3 1.54, C6 1.50, H17 1.08, H18 1.09
C6: C5 1.50, C7 1.39, C11 1.39
C7: C6 1.39, C8 1.38, H19 1.08
C8: C7 1.38, N9 1.34, H20 1.09
N9: C8 1.34, C10 1.33
C10: N9 1.33, C11 1.39, H21 1.09
C11: C6 1.39, C10 1.39, H22 1.08
C12: C3 1.54, F13 1.34, F14 1.33, F15 1.32
F13: C12 1.34
F14: C12 1.33
F15: C12 1.32

22
N#C[C@@](O)(Cc1ccncc1)C(F)(F)F
N 0.44 -1.83 -2.25
C -0.30 -1.19 -1.63
C -1.25 -0.39 -0.83
O -1.75 -1.12 0.25
C -0.56 0.87 -0.28
C 0.64 0.55 0.56
C 0.52 0.21 1.90
C 1.66 -0.09 2.62
N 2.90 -0.07 2.11
C 3.00 0.25 0.82
C 1.92 0.57 0.01
C -2.42 0.02 -1.75
F -3.09 -1.07 -2.14
F -1.98 0.65 -2.84
F -3.26 0.81 -1.11
H -2.10 -1.96 -0.06
H -0.29 1.50 -1.12
H -1.31 1.39 0.31
H -0.45 0.17 2.37
H 1.59 -0.36 3.67
H 4.01 0.26 0.41
H 2.08 0.82 -1.03

C=C[C@@H](CO)O/C=C/P(C)C

Bonds of each atom but hydrogen, with their lengths:
C1: C2 1.33, H12 1.08, H13 1.08
C2: C1 1.33, C3 1.50, H14 1.09
C3: C2 1.50, C4 1.52, O6 1.44, H15 1.09
C4: C3 1.52, O5 1.41, H16 1.09, H17 1.08
O5: C4 1.41, H18 0.96
O6: C3 1.44, C7 1.35
C7: O6 1.35, C8 1.34, H19 1.09
C8: C7 1.34, P9 1.81, H20 1.08
P9: C8 1.81, C10 1.84, C11 1.83
C10: P9 1.84, H21 1.09, H22 1.09, H23 1.09
C11: P9 1.83, H24 1.09, H25 1.10, H26 1.09

26
C=C[C@@H](CO)O/C=C/P(C)C
C 0.50 0.01 -2.75
C -0.25 -0.87 -2.09
C -1.43 -0.48 -1.25
C -2.74 -0.76 -1.97
O -3.85 -0.39 -1.18
O -1.50 -1.27 -0.05
C -0.64 -0.98 0.95
C 0.32 -0.05 0.98
P 1.32 0.12 2.48
C 3.00 0.09 1.73
C 1.18 1.93 2.74
H 1.31 -0.31 -3.39
H 0.33 1.07 -2.66
H -0.07 -1.94 -2.18
H -1.39 0.58 -0.98
H -2.77 -1.82 -2.24
H -2.77 -0.17 -2.88
H -3.76 -0.84 -0.34
H -0.82 -1.63 1.80
H 0.52 0.58 0.12
H 3.09 0.78 0.89
H 3.22 -0.92 1.37
H 3.74 0.35 2.49
H 0.17 2.18 3.06
H 1.41 2.50 1.83
H 1.87 2.24 3.52

C=C[C@@H](CCO)C[C@@H](C=C)c1ccco1

Bonds of each atom but hydrogen, with their lengths:
C1: C2 1.33, H16 1.08, H17 1.08
C2: C1 1.33, C3 1.50, H18 1.08
C3: C2 1.50, C4 1.53, C7 1.53, H19 1.09
C4: C3 1.53, C5 1.52, H20 1.09, H21 1.10
C5: C4 1.52, O6 1.42, H22 1.09, H23 1.10
O6: C5 1.42, H24 0.96
C7: C3 1.53, C8 1.53, H25 1.09, H26 1.08
C8: C7 1.53, C9 1.50, C11 1.50, H27 1.09
C9: C8 1.50, C10 1.33, H28 1.09
C10: C9 1.33, H29 1.08, H30 1.08
C11: C8 1.50, C12 1.35, O15 1.37
C12: C11 1.35, C13 1.43, H31 1.08
C13: C12 1.43, C14 1.36, H32 1.08
C14: C13 1.36, O15 1.35, H33 1.07
O15: C11 1.37, C14 1.35

33
C=C[C@@H](CCO)C[C@@H](C=C)c1ccco1
C 0.57 0.06 3.02
C -0.10 0.67 2.04
C -0.87 -0.04 0.97
C -2.36 0.31 1.05
C -3.03 -0.18 2.32
O -2.96 -1.60 2.32
C -0.34 0.33 -0.42
C 1.12 -0.07 -0.65
C 1.36 -1.55 -0.76
C 0.44 -2.50 -0.88
C 1.67 0.62 -1.86
C 2.66 1.52 -2.05
C 2.69 1.81 -3.45
C 1.70 1.06 -4.01
O 1.07 0.33 -3.06
H 1.11 0.62 3.77
H 0.59 -1.02 3.09
H -0.11 1.75 2.00
H -0.77 -1.11 1.13
H -2.88 -0.13 0.20
H -2.49 1.40 0.99
H -4.07 0.15 2.34
H -2.51 0.23 3.20
H -3.32 -1.92 3.15
H -0.42 1.41 -0.54
H -0.97 -0.12 -1.18
H 1.72 0.30 0.18
H 2.41 -1.84 -0.78
H -0.62 -2.29 -0.88
H 0.72 -3.54 -0.98
H 3.30 1.92 -1.28
H 3.35 2.48 -3.98
H 1.34 0.94 -5.01

COc1ccc([C@@H](Cl)CS(C)(=O)=O)cc1

Bonds of each atom but hydrogen, with their lengths:
C1: O2 1.41, H16 1.08, H17 1.09, H18 1.09
O2: C1 1.41, C3 1.35
C3: O2 1.35, C4 1.39, C15 1.40
C4: C3 1.39, C5 1.40, H19 1.08
C5: C4 1.40, C6 1.38, H20 1.09
C6: C5 1.38, C7 1.50, C14 1.40
C7: C6 1.50, Cl8 1.80, C9 1.52, H21 1.09
Cl8: C7 1.80
C9: C7 1.52, S10 1.78, H22 1.09, H23 1.09
S10: C9 1.78, C11 1.77, O12 1.44, O13 1.43
C11: S10 1.77, H24 1.08, H25 1.08, H26 1.09
O12: S10 1.44
O13: S10 1.43
C14: C6 1.40, C15 1.39, H27 1.08
C15: C3 1.40, C14 1.39, H28 1.08

28
COc1ccc([C@@H](Cl)CS(C)(=O)=O)cc1
C -1.71 -2.90 2.74
O -0.87 -3.01 1.61
C -0.24 -1.89 1.20
C -0.37 -0.64 1.79
C 0.33 0.45 1.27
C 1.15 0.31 0.17
C 1.81 1.52 -0.43
Cl 3.59 1.28 -0.56
C 1.30 1.88 -1.82
S -0.40 2.42 -1.84
C -1.39 0.95 -1.84
O -0.60 3.07 -3.11
O -0.65 3.13 -0.62
C 1.29 -0.95 -0.42
C 0.60 -2.04 0.09
H -2.12 -3.89 2.91
H -2.52 -2.19 2.55
H -1.15 -2.58 3.62
H -1.01 -0.50 2.65
H 0.20 1.43 1.73
H 1.67 2.38 0.23
H 1.40 1.05 -2.52
H 1.84 2.74 -2.22
H -2.41 1.31 -1.92
H -1.23 0.40 -0.92
H -1.13 0.36 -2.72
H 1.95 -1.08 -1.27
H 0.70 -3.02 -0.35

O=C(COc1ccccc1)OC(=O)C[N+](=O)[O-]

Bonds of each atom but hydrogen, with their lengths:
O1: C2 1.18
C2: O1 1.18, C3 1.52, O11 1.39
C3: C2 1.52, O4 1.41, H18 1.08, H19 1.09
O4: C3 1.41, C5 1.37
C5: O4 1.37, C6 1.40, C10 1.39
C6: C5 1.40, C7 1.38, H20 1.09
C7: C6 1.38, C8 1.40, H21 1.09
C8: C7 1.40, C9 1.39, H22 1.08
C9: C8 1.39, C10 1.39, H23 1.08
C10: C5 1.39, C9 1.39, H24 1.09
O11: C2 1.39, C12 1.37
C12: O11 1.37, O13 1.19, C14 1.50
O13: C12 1.19
C14: C12 1.50, N15 1.48, H25 1.08, H26 1.08
N15: C14 1.48, O16 1.22, O17 1.22
O16: N15 1.22
O17: N15 1.22

26
O=C(COc1ccccc1)OC(=O)C[N+](=O)[O-]
O -3.29 1.06 -0.94
C -2.35 0.90 -0.24
C -1.32 1.97 0.09
O -0.06 1.44 0.42
C 0.67 0.85 -0.58
C 1.88 0.28 -0.17
C 2.68 -0.36 -1.09
C 2.29 -0.44 -2.43
C 1.09 0.13 -2.83
C 0.27 0.77 -1.91
O -2.07 -0.36 0.28
C -1.59 -0.44 1.56
O -1.86 0.33 2.43
C -0.73 -1.67 1.67
N -0.22 -1.78 3.06
O 0.84 -1.23 3.31
O -0.91 -2.40 3.85
H -1.66 2.52 0.96
H -1.27 2.65 -0.76
H 2.16 0.35 0.88
H 3.62 -0.80 -0.77
H 2.92 -0.94 -3.15
H 0.78 0.07 -3.86
H -0.67 1.20 -2.24
H 0.12 -1.57 1.01
H -1.31 -2.55 1.45

OB(O)c1ncccn1

Bonds of each atom but hydrogen, with their lengths:
O1: B2 1.36, H10 0.96
B2: O1 1.36, O3 1.35, C4 1.58
O3: B2 1.35, H11 0.97
C4: B2 1.58, N5 1.34, N9 1.35
N5: C4 1.34, C6 1.33
C6: N5 1.33, C7 1.39, H12 1.08
C7: C6 1.39, C8 1.39, H13 1.08
C8: C7 1.39, N9 1.34, H14 1.08
N9: C4 1.35, C8 1.34

14
OB(O)c1ncccn1
O -0.93 2.21 1.50
B 0.14 1.37 1.43
O 1.19 1.49 2.27
C 0.13 0.24 0.32
N 1.15 -0.62 0.20
C 1.06 -1.53 -0.76
C -0.04 -1.62 -1.60
C -1.06 -0.69 -1.40
N -0.98 0.24 -0.44
H -1.56 1.96 0.82
H 1.07 2.22 2.89
H 1.89 -2.22 -0.85
H -0.11 -2.36 -2.38
H -1.95 -0.69 -2.01